**Heats of reaction, calculated (isolated molecules, 298.15 K, ±0.7 kcal/mol)**

reaction: type; ΔH (kcal/mol); ΔG (kcal/mol)
- CS(=O)(=O)c1ncccc1Cl + ClCl (chlorine) -> CS(=O)(=O)c1nc(Cl)ccc1Cl + Cl (hydrogen chloride): chlorination of the aromatic ring; -29.3; -28.7
- CS(=O)(=O)c1ncccc1Cl + ClCl (chlorine) -> CS(=O)(=O)c1nccc(Cl)c1Cl + Cl (hydrogen chloride): chlorination of the aromatic ring; -26.7; -26.1